Conformers, computed (isolated molecules, atoms numbered as in the SMILES, hydrogens last, machine-learned potential, ±0.1 kcal/mol):

O=C[C@@H]1CC[C@@H]2C[C@H](F)NC[C@@H]2CN[C@@H]1/C=N/c1nccnn1:

conformer  shape                                                                                                                                                    ΔE (kcal/mol)
1          O1-C2-C3-C4 135°; N14-C15-C16-N17 11°; C16-N17-C18-N19 137°; C5 on C6 axial; F9 on C8 axial; C13 on C12 equatorial                                       0.00
2          O1-C2-C3-C4 134°; N14-C15-C16-N17 13°; C16-N17-C18-N19 -43°; C5 on C6 axial; F9 on C8 axial; C13 on C12 equatorial                                       0.18
3          O1-C2-C3-C4 173°; N14-C15-C16-N17 -136°; C16-N17-C18-N19 -34°; C5 on C6 axial; F9 on C8 axial; C13 on C12 equatorial                                     0.61
4          O1-C2-C3-C4 -25°; N14-C15-C16-N17 9°; C16-N17-C18-N19 40°; C5 on C6 axial; F9 on C8 axial; C13 on C12 equatorial; hydrogen bond N14-H···N17 2.12 Å       0.84
5          O1-C2-C3-C4 -20°; N14-C15-C16-N17 5°; C16-N17-C18-N19 39°; C5 on C6 equatorial; F9 on C8 equatorial; C13 on C12 axial; hydrogen bond N14-H···N17 2.15 Å  1.32

O=C[C@@H]1CC[C@@H]2C[C@H](F)NC[C@@H]2CN[C@H]1/C=N\c1nccnn1:

conformer  shape                                                            ΔE (kcal/mol)
1          O1-C2-C3-C4 117°; N14-C15-C16-N17 23°; C16-N17-C18-N19 -123°     0.00
2          O1-C2-C3-C4 121°; N14-C15-C16-N17 -92°; C16-N17-C18-N19 -129°    0.31
3          O1-C2-C3-C4 -101°; N14-C15-C16-N17 -100°; C16-N17-C18-N19 -122°  2.62
4          O1-C2-C3-C4 92°; N14-C15-C16-N17 38°; C16-N17-C18-N19 71°        3.24
5          O1-C2-C3-C4 127°; N14-C15-C16-N17 39°; C16-N17-C18-N19 84°       3.41

O=C[C@@H]1CC[C@H]2C[C@@H](F)NC[C@@H]2CN[C@@H]1/C=N\c1nccnn1:

conformer  shape                                                                                                                           ΔE (kcal/mol)
1          O1-C2-C3-C4 133°; N14-C15-C16-N17 89°; C16-N17-C18-N19 120°; hydrogen bond N14-H···N23 2.25 Å                                   0.00
2          O1-C2-C3-C4 137°; N14-C15-C16-N17 -15°; C16-N17-C18-N19 95°                                                                     0.63
3          O1-C2-C3-C4 118°; N14-C15-C16-N17 131°; C16-N17-C18-N19 -119°; C5 on C6 equatorial; F9 on C8 equatorial; C13 on C12 equatorial  1.81
4          O1-C2-C3-C4 120°; N14-C15-C16-N17 145°; C16-N17-C18-N19 109°; C5 on C6 equatorial; F9 on C8 equatorial; C13 on C12 equatorial   1.93
5          O1-C2-C3-C4 -5°; N14-C15-C16-N17 97°; C16-N17-C18-N19 121°                                                                      2.97

O=C[C@@H]1CC[C@@H]2CCC[C@@H](C(=O)Nc3cccs3)[C@]2(F)NC1:

conformer  shape                                                                                                                                                                                              ΔE (kcal/mol)
1          O1-C2-C3-C4 -9°; C9-C10-C11-O12 -98°; C10-C11-N13-C14 -177°; C11-N13-C14-C15 -2°; C5 on C6 axial; C11 on C10 equatorial; F20 on C19 axial; N21 on C19 equatorial                                   0.00
2          O1-C2-C3-C4 120°; C9-C10-C11-O12 23°; C10-C11-N13-C14 -177°; C11-N13-C14-C15 -7°; C5 on C6 axial; C11 on C10 equatorial; F20 on C19 axial; N21 on C19 equatorial                                   0.77
3          O1-C2-C3-C4 122°; C9-C10-C11-O12 116°; C10-C11-N13-C14 179°; C11-N13-C14-C15 0°; C5 on C6 axial; C11 on C10 equatorial; F20 on C19 axial; N21 on C19 equatorial; hydrogen bond N21-H···O12 2.09 Å  1.72
4          O1-C2-C3-C4 -1°; C9-C10-C11-O12 -11°; C10-C11-N13-C14 177°; C11-N13-C14-C15 -180°; C5 on C6 equatorial; C11 on C10 axial; F20 on C19 equatorial; N21 on C19 axial                                  3.71

O=C[C@@H]1CC[C@@H]2CCC[C@H](C(=O)Nc3cccs3)[C@@]2(F)NC1:

conformer  shape                                                                                                                                                                                                    ΔE (kcal/mol)
1          O1-C2-C3-C4 -14°; C9-C10-C11-O12 97°; C10-C11-N13-C14 178°; C11-N13-C14-C15 178°; C5 on C6 equatorial; C11 on C10 equatorial; F20 on C19 axial; N21 on C19 equatorial                                    0.00
2          O1-C2-C3-C4 148°; C9-C10-C11-O12 88°; C10-C11-N13-C14 177°; C11-N13-C14-C15 -6°; C5 on C6 equatorial; C11 on C10 equatorial; F20 on C19 axial; N21 on C19 equatorial                                     2.86
3          O1-C2-C3-C4 -2°; C9-C10-C11-O12 109°; C10-C11-N13-C14 -179°; C11-N13-C14-C15 177°; C5 on C6 equatorial; C11 on C10 equatorial; F20 on C19 axial; N21 on C19 equatorial                                   2.91
4          O1-C2-C3-C4 -142°; C9-C10-C11-O12 103°; C10-C11-N13-C14 -180°; C11-N13-C14-C15 174°; C5 on C6 equatorial; C11 on C10 equatorial; F20 on C19 axial; N21 on C19 equatorial                                 4.57
5          O1-C2-C3-C4 123°; C9-C10-C11-O12 38°; C10-C11-N13-C14 -178°; C11-N13-C14-C15 -2°; C5 on C6 equatorial; C11 on C10 equatorial; F20 on C19 axial; N21 on C19 equatorial; hydrogen bond N13-H···N21 1.87 Å  5.62

O=C[C@@H]1CC[C@H]2CCC[C@H](C(=O)Nc3cccs3)[C@@]2(F)NC1:

conformer  shape                                                                                                                                                               ΔE (kcal/mol)
1          O1-C2-C3-C4 120°; C9-C10-C11-O12 97°; C10-C11-N13-C14 178°; C11-N13-C14-C15 -180°; C5 on C6 axial; C11 on C10 equatorial; F20 on C19 axial; N21 on C19 equatorial   0.00
2          O1-C2-C3-C4 121°; C9-C10-C11-O12 96°; C10-C11-N13-C14 176°; C11-N13-C14-C15 1°; C5 on C6 axial; C11 on C10 equatorial; F20 on C19 axial; N21 on C19 equatorial      1.24
3          O1-C2-C3-C4 -118°; C9-C10-C11-O12 100°; C10-C11-N13-C14 176°; C11-N13-C14-C15 -180°                                                                                 2.79
4          O1-C2-C3-C4 151°; C9-C10-C11-O12 -48°; C10-C11-N13-C14 178°; C11-N13-C14-C15 -177°; C5 on C6 equatorial; C11 on C10 axial; F20 on C19 equatorial; N21 on C19 axial  2.93
5          O1-C2-C3-C4 -24°; C9-C10-C11-O12 13°; C10-C11-N13-C14 -179°; C11-N13-C14-C15 -178°; C5 on C6 equatorial; C11 on C10 axial; F20 on C19 equatorial; N21 on C19 axial  3.06